**Isomers (computed, gas phase, 298.15 K)**

C3HClN6O (±0.9 kJ/mol)

{"isomer": "N#C/C(=N\\O)n1nnc(Cl)n1", "enthalpy_above_the_lowest_of_these_kj_per_mol": 0.0}
{"isomer": "N#C/C(=N/O)n1nnc(Cl)n1", "enthalpy_above_the_lowest_of_these_kj_per_mol": 5.1}

C10H14F2N2O2S (±1.1 kJ/mol)

{"isomer": "CC(=O)[C@@]1(C=O)S[C@]2(C(F)F)C[C@@H](NN)C[C@@H]21", "enthalpy_above_the_lowest_of_these_kj_per_mol": 0.0}
{"isomer": "CC(=O)[C@@]1(C=O)S[C@@]2(C(F)F)C[C@H](NN)C[C@@H]12", "enthalpy_above_the_lowest_of_these_kj_per_mol": 2.1}
{"isomer": "CC(=O)[C@@]1(C=O)S[C@@]2(C(F)F)C[C@@H](NN)C[C@H]12", "enthalpy_above_the_lowest_of_these_kj_per_mol": 101.3}
{"isomer": "CC(=O)[C@@]1(C=O)S[C@@]2(C(F)F)C[C@H](NN)C[C@H]12", "enthalpy_above_the_lowest_of_these_kj_per_mol": 107.3}

C9H18O2 (±0.9 kJ/mol)

{"isomer": "CC(C)(C)[C@@H]1C[C@H](CO)CO1", "enthalpy_above_the_lowest_of_these_kj_per_mol": 0.0}
{"isomer": "CC(C)(C)[C@@H]1C[C@@H](CO)CO1", "enthalpy_above_the_lowest_of_these_kj_per_mol": 1.1}

C12H17N3O2 (±3 kJ/mol)

{"isomer": "CC(=O)NCNC(=O)NCCc1ccccc1", "enthalpy_above_the_lowest_of_these_kj_per_mol": 0.0}
{"isomer": "N[C@@]1(NC(=O)Nc2ccccc2)CCC[C@H]1O", "enthalpy_above_the_lowest_of_these_kj_per_mol": 48.3}
{"isomer": "CC(=O)N[C@@H](NC(=O)c1ccccc1)N(C)C", "enthalpy_above_the_lowest_of_these_kj_per_mol": 70.5}
{"isomer": "Oc1ccnc(O[C@@H]2CCN[C@@H]3NCC[C@@H]32)c1", "enthalpy_above_the_lowest_of_these_kj_per_mol": 163.5}
{"isomer": "CN[C@@H]1Cc2nnoc2[C@@H]1C(=O)C1CCCC1", "enthalpy_above_the_lowest_of_these_kj_per_mol": 368.1}

C7H8F3NO2 (±1 kJ/mol)

{"isomer": "NC(=O)[C@@H]1C[C@@H]1/C=C\\OC(F)(F)F", "enthalpy_above_the_lowest_of_these_kj_per_mol": 0.0}
{"isomer": "NC(=O)[C@@H]1C[C@H]1/C=C\\OC(F)(F)F", "enthalpy_above_the_lowest_of_these_kj_per_mol": 3.7}
{"isomer": "NC(=O)[C@@H]1C[C@H]1/C=C/OC(F)(F)F", "enthalpy_above_the_lowest_of_these_kj_per_mol": 3.8}
{"isomer": "NC(=O)[C@@H]1C[C@@H]1/C=C/OC(F)(F)F", "enthalpy_above_the_lowest_of_these_kj_per_mol": 4.6}

C9H16O2 (±0.9 kJ/mol)

{"isomer": "CC[C@@H]1CCCC[C@H]1C(=O)O", "enthalpy_above_the_lowest_of_these_kj_per_mol": 0.0}
{"isomer": "CC[C@@H]1CCCC[C@@H]1C(=O)O", "enthalpy_above_the_lowest_of_these_kj_per_mol": 5.8}

C13H11F3N2 (±3 kJ/mol)

{"isomer": "C=CCc1cc(-c2ccc(C(F)(F)F)cc2)n[nH]1", "enthalpy_above_the_lowest_of_these_kj_per_mol": 0.0}
{"isomer": "C=C[C@@H](N/C=C/C(F)(F)F)c1ccc(C#N)cc1", "enthalpy_above_the_lowest_of_these_kj_per_mol": 52.9}

C6H9NO2 (±1.7 kJ/mol)

{"isomer": "CC(=O)/C=C\\NC(C)=O", "enthalpy_above_the_lowest_of_these_kj_per_mol": 0.0}
{"isomer": "C=C/C=C/C(=O)OCN", "enthalpy_above_the_lowest_of_these_kj_per_mol": 101.0}
{"isomer": "N/C=C\\C(=O)C[C@@H]1CO1", "enthalpy_above_the_lowest_of_these_kj_per_mol": 171.1}
{"isomer": "NCC(=O)/C=C/[C@@H]1CO1", "enthalpy_above_the_lowest_of_these_kj_per_mol": 226.5}